Distorted molecules: calculated positions (Å), displacements from the relaxed shape (Å), forces (kcal/mol/Å, ±0.2) and work on the way back, half of force times distance (kcal/mol); atoms in the order of the SMILES, hydrogens last

# COC/C=C/[C@@H](S)C=O

atom x y z dx dy dz Fx Fy Fz work
C1 -0.571 1.047 2.686 0.000 0.000 0.000 0.2 -0.1 0.5 0.0
O2 -0.277 2.155 1.861 0.000 0.000 0.000 0.0 -0.4 -0.3 0.0
C3 -0.573 1.902 0.501 0.000 0.000 0.000 -0.1 1.9 -1.4 0.0
C4 0.364 0.908 -0.112 0.000 0.000 0.000 -2.2 1.1 0.6 0.0
C5 -0.036 -0.230 -0.677 0.000 0.000 0.000 3.9 8.2 21.3 0.0
C6 0.894 -1.220 -1.286 0.000 0.000 0.000 -23.5 28.5 58.9 0.0
S7 0.972 -2.796 -0.355 0.000 0.000 0.000 -0.5 1.0 -3.8 0.0
C8 0.379 -1.497 -2.596 -0.155 0.116 0.106 275.6 -122.2 -9.6 29.0
O9 -0.529 -1.368 -3.213 0.000 0.000 0.000 -216.8 54.3 -91.6 0.0
H10 0.044 0.180 2.435 0.000 0.000 0.000 -0.1 -0.1 0.0 0.0
H11 -0.365 1.350 3.708 0.000 0.000 0.000 0.0 0.0 -0.3 0.0
H12 -1.625 0.765 2.599 0.000 0.000 0.000 0.1 0.1 0.0 0.0
H13 -1.607 1.552 0.393 0.000 0.000 0.000 0.2 0.2 0.1 0.0
H14 -0.483 2.865 0.000 0.000 0.000 0.000 -0.3 -0.3 0.5 0.0
H15 1.420 1.153 -0.065 0.000 0.000 0.000 0.1 -0.3 0.4 0.0
H16 -1.091 -0.476 -0.720 0.000 0.000 0.000 0.0 0.1 0.1 0.0
H17 1.925 -0.860 -1.270 0.000 0.000 0.000 -4.0 -2.2 -10.4 0.0
H18 -0.311 -3.122 -0.553 0.000 0.000 0.000 -0.3 -0.3 0.9 0.0
H19 1.311 -2.191 -3.229 0.000 0.000 0.000 -32.1 30.5 34.2 0.0

Sum of the work: 29.0 kcal/mol. Energy above the relaxed shape: 32.3 kcal/mol

# N[C@@](O)(Cl)Cc1ccc([N+](=O)[O-])cc1

atom x y z dx dy dz Fx Fy Fz work
N1 -1.341 2.281 1.075 -0.089 0.073 0.052 67.1 -166.7 -136.2 12.6
C2 -0.207 2.661 0.174 0.049 0.101 0.070 -71.3 -68.5 -28.5 6.2
O3 -0.514 3.898 -0.306 0.032 0.063 0.031 -114.7 -38.8 62.7 2.1
Cl4 1.377 2.713 0.890 -0.076 0.062 -0.015 29.9 -1.2 21.9 1.3
C5 -0.168 1.515 -1.036 -0.028 -0.044 0.009 48.7 66.2 14.4 2.1
C6 -0.004 0.102 -0.527 -0.035 -0.028 0.088 21.1 55.9 -42.3 3.0
C7 1.288 -0.430 -0.427 -0.013 -0.008 0.014 40.4 9.1 8.3 0.2
C8 1.482 -1.721 0.006 0.026 0.016 0.034 -83.9 -2.9 -13.6 1.3
C9 0.282 -2.539 0.205 -0.036 -0.045 -0.002 79.3 53.9 -7.3 2.6
N10 0.554 -3.858 0.618 0.082 0.031 -0.022 -103.5 -103.1 30.1 6.2
O11 -0.584 -4.547 0.847 -0.038 -0.012 0.007 86.9 43.7 -14.2 2.0
O12 1.653 -4.374 0.757 0.045 -0.057 -0.019 -12.9 27.0 -7.3 1.0
C13 -0.962 -2.025 0.040 -0.004 -0.041 0.001 -11.3 50.4 -16.2 1.0
C14 -1.114 -0.633 -0.382 -0.022 0.033 -0.005 37.8 -108.4 44.2 2.3
H15 -1.360 2.927 1.692 -0.013 0.013 -0.047 -10.2 117.7 136.5 2.4
H16 -1.085 1.285 1.457 -0.006 -0.021 0.016 -18.6 65.8 -11.9 0.7
H17 0.177 4.200 -0.744 -0.057 0.011 0.029 111.1 53.8 -71.9 3.9
H18 0.761 1.908 -1.642 0.069 0.038 0.034 -39.1 -26.9 20.0 1.5
H19 -1.064 1.701 -1.632 -0.001 0.030 -0.020 1.3 -5.8 5.6 0.1
H20 2.179 0.235 -0.656 0.004 0.049 -0.032 -30.0 -21.8 7.6 0.7
H21 2.384 -2.217 0.066 -0.045 -0.038 -0.043 42.6 -13.7 5.4 0.8
H22 -1.830 -2.599 0.210 -0.015 0.013 -0.016 -14.7 -14.8 3.2 0.0
H23 -2.070 -0.291 -0.412 0.010 -0.042 0.108 -55.9 29.0 -10.5 1.5

Sum of the work: 55.7 kcal/mol. Energy above the relaxed shape: 56.2 kcal/mol